Calculated geometry and vibrations (isolated molecules, Å, at the energy minimum):

NCN(C(=O)NCc1cccnc1)c1csc(Cl)c1, C12H13ClN4OS

32
C12H13ClN4OS
C -2.986 -1.908 1.179
N 3.773 1.118 -0.307
H 0.983 3.092 0.920
C -1.585 -3.908 0.014
H 0.199 -2.811 0.541
C -2.975 -3.900 0.082
C 2.750 0.622 -1.185
N -0.308 0.269 0.791
C 0.723 2.036 -1.023
C -1.598 -1.813 1.166
H -0.931 0.795 0.201
H -1.071 -4.734 -0.457
C -0.903 -0.622 1.773
C -0.882 -2.849 0.566
S -0.435 3.929 -2.298
H -3.549 -4.716 -0.338
H 2.900 -0.444 -1.321
N -3.679 -2.922 0.653
H 3.728 0.635 0.581
H 3.681 2.111 -0.145
C 0.182 2.333 -2.244
O 1.672 -0.855 0.782
C 0.019 4.202 -0.663
C 0.628 3.124 -0.098
H -0.099 -0.948 2.428
H -1.613 -0.046 2.364
C 0.946 0.012 0.313
H 2.828 1.122 -2.148
Cl -0.304 5.707 0.079
N 1.357 0.805 -0.741
H 0.126 1.689 -3.106
H -3.574 -1.124 1.643

Harmonic vibrations (cm^-1): 17, 19, 23, 42, 56, 68, 84, 120, 166, 179, 215, 220, 260, 297, 324, 334, 364, 396, 406, 426, 442, 467, 478, 496, 505, 576, 627, 649, 679, 682, 721, 731, 764, 779, 809, 832, 847, 850, 863, 882, 908, 948, 983, 989, 1017, 1033, 1043, 1045, 1054, 1060, 1133, 1137, 1170, 1195, 1208, 1214, 1252, 1256, 1280, 1302, 1347, 1375, 1393, 1399, 1416, 1418, 1462, 1477, 1478, 1486, 1515, 1554, 1584, 1620, 1642, 1662, 1723, 3068, 3092, 3129, 3148, 3156, 3174, 3191, 3207, 3232, 3250, 3514, 3608, 3616
Zero-point energy: 154.2 kcal/mol
Entropy at 298.15 K (vibrations below 60 cm^-1 counted as 60): 579.4 J/(mol K)
Rotational constants (GHz): 0.485, 0.157, 0.137

NCN(C(=O)Nc1nnno1)[C@]1([N+](=O)[O-])C[C@H](S(N)(=O)=O)N[C@H]1O, C7H13N9O7S

37
C7H13N9O7S
C 0.130 0.585 -1.028
C -1.269 -1.267 -0.473
H 1.576 -0.474 -2.236
O 3.296 -1.264 1.154
N 3.940 1.127 1.603
O 1.594 0.416 1.873
H -1.572 1.937 0.265
N -0.483 0.882 -2.419
N -1.755 0.592 1.941
C 0.670 1.972 -0.514
C 1.381 -0.295 -1.185
O -2.699 -3.744 -0.632
H -0.814 0.728 2.294
S 2.773 0.063 1.133
O -0.860 -1.896 -1.418
N -3.500 -3.439 1.397
N -3.518 -4.878 -0.243
O -1.691 0.870 -2.513
H 4.840 0.676 1.694
H 0.460 3.134 -2.021
H 3.667 1.608 2.448
H -2.826 0.720 0.164
O 0.121 3.098 -1.117
N -2.157 -1.754 0.474
H 2.631 2.566 -0.237
H -2.235 -1.232 1.349
N -0.879 0.038 -0.188
C -2.770 -2.964 0.422
H -2.393 1.172 2.469
H 1.265 -1.254 -0.694
H 3.481 0.341 -1.075
H 0.425 2.052 0.544
C 2.522 0.534 -0.596
C -1.813 0.908 0.520
O 0.301 1.194 -3.303
N 2.093 1.886 -0.756
N -3.933 -4.639 0.905

Harmonic vibrations (cm^-1): 22, 39, 48, 53, 62, 79, 93, 111, 120, 129, 146, 165, 184, 213, 216, 235, 236, 274, 285, 313, 336, 349, 369, 376, 400, 411, 414, 440, 453, 464, 489, 516, 540, 547, 618, 635, 652, 660, 671, 683, 691, 739, 764, 766, 774, 804, 815, 851, 865, 883, 898, 908, 976, 1002, 1006, 1007, 1038, 1047, 1052, 1083, 1086, 1122, 1128, 1157, 1174, 1182, 1199, 1226, 1248, 1267, 1278, 1307, 1322, 1328, 1349, 1368, 1389, 1399, 1411, 1425, 1443, 1452, 1465, 1467, 1472, 1533, 1564, 1594, 1624, 1644, 1650, 1797, 3068, 3092, 3096, 3116, 3127, 3184, 3358, 3493, 3528, 3559, 3594, 3638, 3762
Zero-point energy: 169.7 kcal/mol
Entropy at 298.15 K (vibrations below 60 cm^-1 counted as 60): 650.9 J/(mol K)
Rotational constants (GHz): 0.352, 0.155, 0.132

NCN(C(=O)Nc1nnno1)[C@]1([N+](=O)[O-])C[C@@H](S(N)(=O)=O)N[C@H]1O, C7H13N9O7S

37
C7H13N9O7S
N -0.510 -3.613 -2.928
N -1.242 1.335 2.257
O 1.643 -2.462 -3.120
H -1.498 2.451 -0.924
O 3.132 1.283 -1.087
N -1.171 2.814 -0.038
C 0.759 0.073 -1.708
N 0.222 0.920 0.526
H -0.405 -2.055 0.200
H 1.626 -0.050 -2.352
N -1.753 0.166 4.309
H 0.192 0.930 -2.058
H -1.164 -1.014 -1.659
C -1.947 1.068 3.391
H 1.533 -1.489 1.156
N 0.328 -1.980 -0.492
H 2.501 -2.024 -1.389
O -0.385 -1.531 -4.237
H -1.602 2.073 1.650
N -2.754 0.429 5.215
C -0.401 0.399 1.651
H -1.191 3.824 -0.093
O 2.672 -1.685 -0.499
H -0.175 -4.128 -2.126
O -0.295 -0.735 2.048
S 0.237 -2.189 -3.136
N 2.534 0.925 -0.090
C 0.184 2.359 0.248
C 1.205 0.190 -0.255
N -3.478 1.386 4.891
H 0.875 2.539 -0.574
H 0.550 2.909 1.116
C 1.468 -1.308 0.094
O -2.971 1.875 3.631
H -1.513 -3.573 -3.021
O 2.887 1.104 1.063
C -0.093 -1.215 -1.660

Harmonic vibrations (cm^-1): 20, 32, 50, 60, 62, 70, 79, 93, 102, 122, 167, 172, 176, 219, 232, 247, 255, 281, 296, 311, 321, 330, 335, 372, 387, 400, 406, 441, 457, 478, 512, 528, 542, 561, 585, 614, 635, 660, 669, 679, 737, 750, 765, 774, 775, 815, 819, 863, 883, 892, 901, 926, 944, 973, 978, 998, 1016, 1037, 1043, 1077, 1083, 1108, 1117, 1143, 1158, 1166, 1196, 1222, 1227, 1258, 1272, 1286, 1295, 1328, 1347, 1361, 1368, 1392, 1402, 1411, 1435, 1445, 1473, 1487, 1496, 1533, 1589, 1604, 1619, 1625, 1652, 1797, 3059, 3091, 3105, 3107, 3163, 3214, 3352, 3505, 3539, 3561, 3594, 3663, 3696
Zero-point energy: 169.4 kcal/mol
Entropy at 298.15 K (vibrations below 60 cm^-1 counted as 60): 655.7 J/(mol K)
Rotational constants (GHz): 0.387, 0.130, 0.117